Electron affinities of radicals, computed (gas phase, 298.15 K, ±2 kJ/mol)

radical: anion, electron affinity (kJ/mol)
[CH2]C(=O)c1csc(CO)n1: [CH2-]C(=O)c1csc(CO)n1, 217.9
CC(=O)c1csc(C[O])n1: CC(=O)c1csc(C[O-])n1, 270.3
[O]CC1CCN([N+](=O)[O-])CC1: O=[N+]([O-])N1CCC(C[O-])CC1, 234.6
[O]C1CCN(Cl)CC1: [O-]C1CCN(Cl)CC1, 226.3
[NH]CC(Cl)CS: [NH-]CC(Cl)CS, 141.4
NCC(Cl)C[S]: NCC(Cl)C[S-], 242.5
CC(C)(C)c1ccc(C[O])nc1: CC(C)(C)c1ccc(C[O-])nc1, 205.5